Calculated positions (Å) and forces (eV/Å, ±0.009), one bond to hydrogen stretched or pressed. Atoms in the order of the SMILES, hydrogens last

molecule	bond	relaxed length (Å)	length (Å)	force on H, away from its neighbour (eV/Å)	energy above the relaxed shape (eV)
C#CC[C@H]1C(=O)NC(=O)[C@@H]1CO	C10–H18	1.095	1.314	-3.834	0.516

**C#CC[C@H]1C(=O)NC(=O)[C@@H]1CO**

21
positions, forces
C 1.685 0.545 2.828 -0.017 0.003 0.012
C 0.589 0.272 2.407 0.011 0.007 0.013
C -0.716 -0.052 1.834 -0.011 0.011 0.055
C -0.757 0.188 0.327 0.190 -0.058 0.075
C -0.603 1.662 -0.011 0.048 0.015 -0.043
O -1.120 2.599 0.538 -0.015 0.010 0.014
N 0.232 1.742 -1.116 -0.056 -0.008 0.051
C 0.730 0.525 -1.532 0.189 -0.057 0.138
O 1.360 0.336 -2.544 -0.020 -0.010 -0.034
C 0.321 -0.512 -0.501 2.580 -0.556 1.800
C -0.106 -1.802 -1.178 0.167 -0.090 0.135
O -1.176 -1.585 -2.082 -0.003 0.048 0.055
H 2.639 0.794 3.223 -0.005 -0.003 -0.002
H -0.957 -1.095 2.046 0.001 0.006 -0.011
H -1.481 0.564 2.306 0.005 -0.003 -0.006
H -1.740 -0.104 -0.053 0.009 -0.029 -0.016
H 0.413 2.606 -1.602 0.003 0.005 -0.010
H 1.381 -0.735 0.243 -3.077 0.689 -2.181
H 0.751 -2.248 -1.685 -0.015 0.009 0.006
H -0.468 -2.507 -0.431 -0.001 0.000 -0.017
H -0.803 -1.227 -2.891 0.017 0.012 -0.033